Enthalpies of isomers, computed (gas phase, 298.15 K, ±0.3 kcal/mol)

**C7H15NO2Si**

isomer: enthalpy above the lowest of these (kcal/mol)
- CO/C=N\C(=O)C[Si](C)(C)C: 5.3
- CO/C=N/C(=O)C[Si](C)(C)C: 0.0

**C7H13NO**

- C1C[C@@H]2CC[C@@H]2CNO1: 56.6
- C#C[C@@H](CN)CCCO: 42.8
- C=CCCOC(=N)CC: 16.0
- CN(C=O)CC1CCC1: 14.3
- C=CN1CCC(O)CC1: 14.1
- CCC/C=C/C(=O)CN: 11.0
- C1C[C@@H]2COC[C@@H]2CN1: 10.5
- CCC/N=C/CC(C)=O: 8.8
- CCC1CN(C(C)=O)C1: 6.8
- NC(=O)CCCC1CC1: 2.0
- N[C@@]12CCC[C@@H]1OCC2: 1.3
- C[C@@H](CC(N)=O)C1CC1: 0.0

**C15H11N5O3S**

- O=Cc1c(CSc2cccnc2)nnc2cnc(/C=N\O)c(O)c12: 5.2
- O=Cc1c(CSc2cccnc2)nnc2cnc(/C=N/O)c(O)c12: 0.0

**C15H22BrF3NO3P**

- COC(=O)[C@@H]1[C@@H]2[C@@H](Br)C[C@H](OC(F)(F)F)[C@]23C[C@@H](P(C)C)NC[C@@H]13: 59.7
- COC(=O)[C@@H]1[C@@H]2[C@H](Br)C[C@H](OC(F)(F)F)[C@]23C[C@@H](P(C)C)NC[C@H]13: 30.3
- COC(=O)[C@@H]1[C@@H]2[C@@H](Br)C[C@H](OC(F)(F)F)[C@]23C[C@H](P(C)C)NC[C@H]13: 23.3
- COC(=O)[C@@H]1[C@@H]2[C@@H](Br)C[C@H](OC(F)(F)F)[C@@]23C[C@@H](P(C)C)NC[C@@H]13: 0.0